A distorted molecule: computed positions (Å) and forces (eV/Å, ±0.009); atoms in the order of the SMILES, hydrogens last

COC[C@H]1O[C@H]1S(C)(=O)=O

Energy above the relaxed shape: 0.247 eV

20
positions, forces
C 0.475 0.335 3.559 0.997 -0.589 -0.349
O 1.050 0.684 2.300 0.713 0.430 1.436
C 0.182 0.449 1.264 -1.585 0.441 -0.363
C 0.865 0.854 0.004 0.964 -0.143 -0.613
O 1.451 -0.222 -0.819 -0.670 1.155 0.022
C 0.421 0.632 -1.371 -1.031 -2.664 1.988
S -1.140 -0.254 -1.737 2.170 0.308 -0.207
C -0.563 -1.412 -2.965 -0.711 0.480 -0.359
O -1.548 -0.988 -0.583 -0.398 -0.021 0.033
O -1.946 0.733 -2.375 -0.769 0.173 -0.105
H 1.217 0.574 4.329 -0.200 -0.147 -0.278
H -0.419 0.895 3.751 -0.610 0.363 0.017
H 0.245 -0.746 3.576 0.058 0.398 0.081
H -0.092 -0.594 1.247 -0.241 -0.418 -0.289
H -0.767 1.045 1.385 0.635 -0.399 -0.109
H 1.553 1.702 0.116 -0.273 -0.358 0.092
H 0.691 1.259 -2.140 0.599 1.358 -1.608
H 0.172 -2.071 -2.509 -0.092 0.031 -0.143
H -1.484 -1.927 -3.281 0.439 -0.085 0.173
H -0.190 -0.840 -3.835 0.006 -0.315 0.583